Relaxed molecules, calculated positions (bohr). Atoms in the order of the SMILES, hydrogens last

**C=CO[C@@H](/C=C/c1ccco1)[S@@](C)=O**

atom x y z
C1 -4.619 -3.622 5.130
C2 -2.231 -3.648 4.363
O3 -1.419 -1.986 2.539
C4 1.108 -2.181 1.812
C5 1.536 -0.951 -0.675
C6 -0.289 0.202 -1.994
C7 0.096 1.429 -4.394
C8 -1.538 2.627 -5.988
C9 -0.073 3.471 -8.093
C10 2.330 2.725 -7.621
O11 2.476 1.481 -5.379
S12 3.301 -0.771 4.175
C13 1.616 2.143 4.546
O14 2.941 -2.225 6.546
H15 -5.218 -4.937 6.562
H16 -5.967 -2.297 4.362
H17 -0.802 -4.897 5.116
H18 1.725 -4.157 1.797
H19 3.454 -1.004 -1.388
H20 -2.199 0.231 -1.270
H21 -3.532 2.864 -5.684
H22 -0.718 4.491 -9.729
H23 4.076 2.923 -8.639
H24 -0.291 1.720 5.183
H25 2.638 3.216 5.967
H26 1.599 3.154 2.754

Bonds of each atom but hydrogen, with their lengths:
C1: C2 2.508, H15 2.034, H16 2.040
C2: C1 2.508, O3 2.598, H17 2.042
O3: C2 2.598, C4 2.637
C4: O3 2.637, C5 2.807, S12 3.519, H18 2.070
C5: C4 2.807, C6 2.530, H19 2.047
C6: C5 2.530, C7 2.723, H20 2.043
C7: C6 2.723, C8 2.578, O11 2.576
C8: C7 2.578, C9 2.700, H21 2.031
C9: C8 2.700, C10 2.560, H22 2.033
C10: C9 2.560, O11 2.568, H23 2.031
O11: C7 2.576, C10 2.568
S12: C4 3.519, C13 3.386, O14 2.805
C13: S12 3.386, H24 2.055, H25 2.053, H26 2.058
O14: S12 2.805

Angles: C1–C2–O3 120°, C2–O3–C4 116°, O3–C4–C5 111°, O3–C4–S12 112°, C5–C4–S12 109°, C4–C5–C6 123°, C5–C6–C7 124°, C6–C7–C8 132°, C6–C7–O11 118°, C8–C7–O11 110°, C7–C8–C9 106°, C8–C9–C10 106°, C9–C10–O11 111°, C7–O11–C10 107°, C4–S12–C13 96°, C4–S12–O14 106°, C13–S12–O14 107°

**C=C(/C=C\CC(=O)O)C1CCC1**

atom x y z
C1 -0.090 1.544 2.712
C2 -0.814 -0.301 1.138
C3 -2.359 0.153 -1.132
C4 -2.053 1.954 -2.883
C5 -0.022 3.937 -2.890
C6 -1.106 6.462 -2.144
O7 -0.941 7.431 -0.095
O8 -2.383 7.540 -4.070
C9 -0.185 -3.025 1.584
C10 1.418 -4.449 -0.416
C11 2.603 -5.963 1.778
C12 1.783 -3.818 3.583
H13 1.023 1.115 4.370
H14 -0.628 3.492 2.412
H15 -3.854 -1.216 -1.461
H16 -3.358 2.005 -4.460
H17 0.761 4.112 -4.788
H18 1.465 3.467 -1.555
H19 -3.077 9.095 -3.416
H20 -1.937 -4.082 1.889
H21 0.432 -5.475 -1.898
H22 2.791 -3.170 -1.266
H23 1.545 -7.687 2.144
H24 4.604 -6.409 1.666
H25 1.114 -4.315 5.461
H26 3.267 -2.399 3.742

Bonds of each atom but hydrogen, with their lengths:
C1: C2 2.531, H13 2.042, H14 2.043
C2: C1 2.531, C3 2.783, C9 2.831
C3: C2 2.783, C4 2.530, H15 2.054
C4: C3 2.530, C5 2.839, H16 2.048
C5: C4 2.839, C6 2.847, H17 2.061, H18 2.053
C6: C5 2.847, O7 2.273, O8 2.550
O7: C6 2.273
O8: C6 2.550, H19 1.824
C9: C2 2.831, C10 2.932, C12 2.915, H20 2.069
C10: C9 2.932, C11 2.917, H21 2.055, H22 2.060
C11: C10 2.917, C12 2.921, H23 2.056, H24 2.053
C12: C9 2.915, C11 2.921, H25 2.055, H26 2.059

Angles: C1–C2–C3 123°, C1–C2–C9 123°, C3–C2–C9 114°, C2–C3–C4 128°, C3–C4–C5 126°, C4–C5–C6 110°, C5–C6–O7 126°, C5–C6–O8 112°, O7–C6–O8 122°, C2–C9–C10 119°, C2–C9–C12 121°, C10–C9–C12 88°, C9–C10–C11 88°, C10–C11–C12 88°, C9–C12–C11 88°